**Proton affinities of COc1ccc(CC(=O)Oc2ccccc2)cc1, computed (gas phase, 298.15 K, machine-learned potential, ±3 kJ/mol)**

| ion formed | atom | proton affinity (kJ/mol) |
| --- | --- | --- |
| COc1ccc(CC(=[OH+])Oc2ccccc2)cc1 | O | 871.0 |
| C[OH+]c1ccc(CC(=O)Oc2ccccc2)cc1 | O | 791.7 |